**Isomers (computed, isolated molecules, 298.15 K)**

C7H12N2O2S (±0.9 kJ/mol)

{"isomer": "CC(=O)CC[C@@](N)(C#N)[S@@](C)=O", "enthalpy_above_the_lowest_of_these_kj_per_mol": 4.9}
{"isomer": "CC(=O)CC[C@@](N)(C#N)[S@](C)=O", "enthalpy_above_the_lowest_of_these_kj_per_mol": 0.0}

C14H18N4O2 (±4 kJ/mol)

{"isomer": "NNCc1nnc(CCO)cc1COc1ccccc1", "enthalpy_above_the_lowest_of_these_kj_per_mol": 336.1}
{"isomer": "C=C(N)c1nnc(OCN)c2c(OC)c(C)cc(C)c12", "enthalpy_above_the_lowest_of_these_kj_per_mol": 259.2}
{"isomer": "NC(=O)/C(=C\\c1cccnn1)N1CCCC[C@@H](C=O)C1", "enthalpy_above_the_lowest_of_these_kj_per_mol": 244.5}
{"isomer": "O=C(Nc1ccncn1)O/N=C/[C@@H]1C[C@H]2CCCC[C@H]21", "enthalpy_above_the_lowest_of_these_kj_per_mol": 243.3}
{"isomer": "CC(C)(CO)c1nc(NC(=O)c2cccc(N)c2)c[nH]1", "enthalpy_above_the_lowest_of_these_kj_per_mol": 0.0}